Tautomeric equilibria (calculated, isolated molecules, 298.15 K, from a machine-learned potential, ±0.5 kcal/mol)

| tautomer A | tautomer B | ΔH (A to B) (kcal/mol) | ΔG (A to B) (kcal/mol) | B at equilibrium (%) |
| --- | --- | --- | --- | --- |
| CCCC(O)=C(O)[Si](C)(C)C | CCCC(=O)C(O)[Si](C)(C)C | -8.8 | -8.1 | >99 |
| CCC=C(O)C(O)[Si](C)(C)C | CCCC(=O)C(O)[Si](C)(C)C | -14.6 | -14.4 | >99 |
| CCCC(O)C(=O)[Si](C)(C)C | CCCC(=O)C(O)[Si](C)(C)C | -5.9 | -5.7 | >99 |